**Conformers, computed (gas phase, atoms numbered as in the SMILES, hydrogens last, machine-learned potential, ±0.004 eV)**

**N[C@@H]1C[C@@H](/C=C/[C@@H]2CCCOC2)C[C@H]([C@H](O)S(N)(=O)=O)C1**

conformer: shape, ΔE (eV)
1: H22-N1-C2-C3 179°; C3-C4-C5-C6 125°; C5-C6-C7-C8 -123°; C13-C14-C15-O16 -56°; C14-C15-O16-H43 -46°; hydrogen bond O16-H···N1 1.75 Å, 0.000
2: H22-N1-C2-C3 -58°; C3-C4-C5-C6 5°; C5-C6-C7-C8 5°; C13-C14-C15-O16 175°; C14-C15-O16-H43 -179°, 0.154
3: H22-N1-C2-C3 173°; C3-C4-C5-C6 6°; C5-C6-C7-C8 -119°; C13-C14-C15-O16 47°; C14-C15-O16-H43 178°, 0.174
4: H22-N1-C2-C3 -57°; C3-C4-C5-C6 132°; C5-C6-C7-C8 -118°; C13-C14-C15-O16 -79°; C14-C15-O16-H43 -177°, 0.178
5: H22-N1-C2-C3 -59°; C3-C4-C5-C6 124°; C5-C6-C7-C8 -1°; C13-C14-C15-O16 47°; C14-C15-O16-H43 -172°; hydrogen bond O16-H···O20 2.22 Å, 0.214

**N[C@@H]1C[C@@H](/C=C/[C@H]2CCCOC2)C[C@@H]([C@H](O)S(N)(=O)=O)C1**

1: H22-N1-C2-C3 63°; C3-C4-C5-C6 -118°; C5-C6-C7-C8 -121°; C13-C14-C15-O16 -55°; C14-C15-O16-H43 -54°; N1 on C2 axial; C5 on C4 equatorial; C15 on C14 equatorial; C6 on C7 equatorial, 0.000
2: H22-N1-C2-C3 178°; C3-C4-C5-C6 119°; C5-C6-C7-C8 119°; C13-C14-C15-O16 -36°; C14-C15-O16-H43 -62°; N1 on C2 axial; C5 on C4 equatorial; C15 on C14 equatorial; C6 on C7 equatorial, 0.004
3: H22-N1-C2-C3 -60°; C3-C4-C5-C6 -124°; C5-C6-C7-C8 118°; C13-C14-C15-O16 60°; C14-C15-O16-H43 -73°; N1 on C2 axial; C5 on C4 equatorial; C15 on C14 equatorial; C6 on C7 equatorial, 0.026
4: H22-N1-C2-C3 -58°; C3-C4-C5-C6 121°; C5-C6-C7-C8 122°; C13-C14-C15-O16 -50°; C14-C15-O16-H43 -61°; N1 on C2 axial; C5 on C4 equatorial; C15 on C14 equatorial; C6 on C7 equatorial, 0.037
5: H22-N1-C2-C3 -61°; C3-C4-C5-C6 3°; C5-C6-C7-C8 -121°; C13-C14-C15-O16 48°; C14-C15-O16-H43 175°; N1 on C2 axial; C5 on C4 equatorial; C15 on C14 equatorial; C6 on C7 equatorial, 0.041

**N[C@@H]1C[C@@H](/C=N/O)[C@@H](CCCc2nc[nH]n2)C[C@H]1C(F)(F)F**

1: H23-N1-C2-C3 -173°; C3-C4-C5-N6 2°; C5-N6-O7-H30 -180°; C4-C8-C9-C10 -56°; C8-C9-C10-C11 -73°; N1 on C2 equatorial; C5 on C4 axial; C9 on C8 equatorial; C19 on C18 equatorial, 0.000
2: H23-N1-C2-C3 -174°; C3-C4-C5-N6 -122°; C5-N6-O7-H30 171°; C4-C8-C9-C10 -56°; C8-C9-C10-C11 -178°; N1 on C2 equatorial; C5 on C4 axial; C9 on C8 equatorial; C19 on C18 equatorial, 0.008
3: H23-N1-C2-C3 -173°; C3-C4-C5-N6 -117°; C5-N6-O7-H30 180°; C4-C8-C9-C10 -60°; C8-C9-C10-C11 -176°; N1 on C2 equatorial; C5 on C4 axial; C9 on C8 equatorial; C19 on C18 equatorial, 0.050
4: H23-N1-C2-C3 -174°; C3-C4-C5-N6 -114°; C5-N6-O7-H30 180°; C4-C8-C9-C10 -170°; C8-C9-C10-C11 175°; N1 on C2 equatorial; C5 on C4 axial; C9 on C8 equatorial; C19 on C18 equatorial, 0.059
5: H23-N1-C2-C3 -173°; C3-C4-C5-N6 1°; C5-N6-O7-H30 -180°; C4-C8-C9-C10 -173°; C8-C9-C10-C11 58°; N1 on C2 equatorial; C5 on C4 axial; C9 on C8 equatorial; C19 on C18 equatorial, 0.088

**N[C@@H]1C[C@@H](/C=N\O)[C@@H](CCCc2nc[nH]n2)C[C@@H]1C(F)(F)F**

1: H23-N1-C2-C3 -177°; C3-C4-C5-N6 -156°; C5-N6-O7-H30 179°; C4-C8-C9-C10 180°; C8-C9-C10-C11 169°; N1 on C2 axial; C5 on C4 equatorial; C9 on C8 axial; C19 on C18 equatorial, 0.000
2: H23-N1-C2-C3 -176°; C3-C4-C5-N6 -156°; C5-N6-O7-H30 178°; C4-C8-C9-C10 -180°; C8-C9-C10-C11 -95°; N1 on C2 axial; C5 on C4 equatorial; C9 on C8 axial; C19 on C18 equatorial, 0.020
3: H23-N1-C2-C3 69°; C3-C4-C5-N6 -157°; C5-N6-O7-H30 177°; C4-C8-C9-C10 -79°; C8-C9-C10-C11 -54°; N1 on C2 axial; C5 on C4 equatorial; C9 on C8 axial; C19 on C18 equatorial, 0.056
4: H23-N1-C2-C3 -178°; C3-C4-C5-N6 -160°; C5-N6-O7-H30 178°; C4-C8-C9-C10 -127°; C8-C9-C10-C11 -63°; N1 on C2 axial; C5 on C4 equatorial; C9 on C8 axial; C19 on C18 equatorial, 0.061
5: H23-N1-C2-C3 73°; C3-C4-C5-N6 33°; C5-N6-O7-H30 -178°; C4-C8-C9-C10 -174°; C8-C9-C10-C11 57°; N1 on C2 axial; C5 on C4 equatorial; C9 on C8 axial; C19 on C18 equatorial, 0.120

**N[C@@H]1C[C@@H](/C=N\O)[C@H](CCCc2nc[nH]n2)C[C@@H]1C(F)(F)F**

1: H23-N1-C2-C3 -57°; C3-C4-C5-N6 -127°; C5-N6-O7-H30 179°; C4-C8-C9-C10 175°; C8-C9-C10-C11 -173°; N1 on C2 axial; C5 on C4 equatorial; C9 on C8 equatorial; C19 on C18 equatorial, 0.000
2: H23-N1-C2-C3 -55°; C3-C4-C5-N6 -84°; C5-N6-O7-H30 -178°; C4-C8-C9-C10 69°; C8-C9-C10-C11 61°; N1 on C2 axial; C5 on C4 equatorial; C9 on C8 equatorial; C19 on C18 equatorial, 0.050
3: H23-N1-C2-C3 -178°; C3-C4-C5-N6 66°; C5-N6-O7-H30 179°; C4-C8-C9-C10 175°; C8-C9-C10-C11 -174°; N1 on C2 axial; C5 on C4 equatorial; C9 on C8 equatorial; C19 on C18 equatorial, 0.055
4: H23-N1-C2-C3 -173°; C3-C4-C5-N6 -90°; C5-N6-O7-H30 -175°; C4-C8-C9-C10 -41°; C8-C9-C10-C11 -61°; N1 on C2 axial; C5 on C4 equatorial; C9 on C8 equatorial; C19 on C18 equatorial, 0.074
5: H23-N1-C2-C3 -175°; C3-C4-C5-N6 64°; C5-N6-O7-H30 -180°; C4-C8-C9-C10 -81°; C8-C9-C10-C11 59°; N1 on C2 axial; C5 on C4 equatorial; C9 on C8 equatorial; C19 on C18 equatorial, 0.096

**N[C@@H]1C[C@@H](C[C@@H](CC2CCCC2)C[C@@H]2CC[C@@H]3CCC[C@H]32)OCN1**

1: H25-N1-C2-C3 -61°; C3-C4-C5-C6 -74°; C4-C5-C6-C7 162°; C5-C6-C7-C8 -87°; C6-C7-C8-C9 53°; N1 on C2 axial; C5 on C4 equatorial, 0.000
2: H25-N1-C2-C3 59°; C3-C4-C5-C6 -180°; C4-C5-C6-C7 150°; C5-C6-C7-C8 -176°; C6-C7-C8-C9 61°, 0.189
3: H25-N1-C2-C3 -59°; C3-C4-C5-C6 -63°; C4-C5-C6-C7 -173°; C5-C6-C7-C8 -61°; C6-C7-C8-C9 -59°, 0.229
4: H25-N1-C2-C3 -174°; C3-C4-C5-C6 180°; C4-C5-C6-C7 69°; C5-C6-C7-C8 -136°; C6-C7-C8-C9 73°, 0.234
5: H25-N1-C2-C3 -61°; C3-C4-C5-C6 -67°; C4-C5-C6-C7 107°; C5-C6-C7-C8 -164°; C6-C7-C8-C9 -74°, 0.309